# Calculated geometry and vibrations of CCOc1ccoc1N(C)[C@H]1SC[C@H]1C(=O)NC, C12H18N2O3S (gas phase, Å, at the energy minimum)

Frequencies (harmonic, cm-1): 9, 40, 45, 63, 73, 87, 88, 109, 118, 141, 163, 167, 196, 206, 219, 258, 279, 288, 303, 326, 396, 436, 473, 490, 499, 550, 583, 628, 637, 655, 693, 702, 718, 751, 793, 800, 817, 854, 858, 894, 901, 935, 967, 1011, 1040, 1064, 1078, 1098, 1111, 1123, 1135, 1139, 1149, 1152, 1176, 1187, 1188, 1200, 1222, 1249, 1279, 1288, 1298, 1323, 1332, 1356, 1394, 1413, 1421, 1453, 1460, 1470, 1489, 1491, 1493, 1505, 1507, 1515, 1522, 1527, 1550, 1584, 1716, 1731, 3029, 3032, 3045, 3046, 3070, 3094, 3101, 3111, 3112, 3117, 3127, 3132, 3135, 3152, 3158, 3261, 3287, 3569
Zero-point energy: 8.073 eV
Entropy at 298.15 K (vibrations below 60 cm^-1 counted as 60): 598.8 J/(mol K)
Rotational constants (GHz): 0.505, 0.338, 0.227

36
CCOc1ccoc1N(C)[C@H]1SC[C@H]1C(=O)NC
C 1.9144 -1.1336 2.3891
C 1.4873 0.2745 2.7389
O 0.8355 0.9268 1.6416
C 1.6483 1.1656 0.5738
C 2.9303 1.8040 0.5376
C 3.2708 1.8384 -0.7753
O 2.3024 1.2979 -1.5549
C 1.3072 0.8678 -0.7067
N 0.1551 0.2978 -1.1999
C 0.2975 -0.8836 -2.0371
C -0.9529 1.1756 -1.4466
S -1.3910 1.5513 -3.2171
C -2.7471 0.4224 -2.7116
C -2.3641 0.5629 -1.2367
C -2.5080 -0.6899 -0.3935
O -3.2163 -1.6183 -0.7537
N -1.8677 -0.6698 0.7987
C -1.9139 -1.8368 1.6537
H 2.6490 -1.1277 1.5854
H 2.3627 -1.6118 3.2594
H 1.0574 -1.7253 2.0710
H 0.7498 0.2784 3.5379
H 2.3403 0.8750 3.0614
H 3.5161 2.1769 1.3586
H 4.1422 2.1997 -1.2891
H 0.5629 -0.6320 -3.0654
H -0.6387 -1.4415 -2.0452
H 1.0691 -1.5186 -1.6078
H -0.7778 2.0823 -0.8746
H -2.6107 -0.5857 -3.0930
H -3.7357 0.7845 -2.9735
H -2.9831 1.3304 -0.7701
H -1.0929 -0.0326 0.9111
H -1.5174 -1.5717 2.6304
H -2.9436 -2.1656 1.7609
H -1.3374 -2.6676 1.2424